Distorted molecules, calculated positions (Å), displacements from the relaxed shape (Å), forces (eV/Å, ±0.009) and work on the way back, half of force times distance (eV). Atoms in the order of the SMILES, hydrogens last

**C[Si](C)(C)CCOO**

{"atoms": ["C", "Si", "C", "C", "C", "C", "O", "O", "H", "H", "H", "H", "H", "H", "H", "H", "H", "H", "H", "H", "H", "H"],
 "positions": [[1.75, -0.25, 1.13], [0.48, -0.79, 0.02], [1.03, -0.48, -1.79], [0.07, -2.53, 0.22], [-1.0, 0.13, 0.32], [-0.93, 1.58, 0.16], [-2.3, 2.16, 0.42], [-2.09, 3.64, 0.24], [1.48, -0.54, 2.13], [2.17, 0.85, 1.16], [2.68, -0.99, 1.0], [0.34, -0.91, -2.37], [2.05, -1.13, -2.08], [1.29, 0.59, -1.96], [-0.46, -2.92, -0.65], [0.98, -3.23, -0.1], [-0.2, -2.95, 1.27], [-1.85, -0.25, -0.4], [-1.45, -0.08, 1.19], [-0.61, 1.9, -0.82], [-0.27, 2.05, 0.81], [-2.6, 3.91, -0.4]],
 "displacements": [[-0.04, 0.04, -0.07], [0.0, 0.03, 0.04], [-0.04, 0.0, -0.03], [-0.04, 0.11, 0.05], [0.11, -0.01, 0.02], [0.04, -0.05, 0.0], [-0.05, -0.03, -0.02], [0.0, 0.01, -0.12], [0.02, -0.1, -0.09], [0.13, 0.08, 0.08], [-0.03, -0.13, -0.06], [0.03, -0.15, 0.13], [0.08, -0.09, -0.09], [-0.01, 0.01, -0.05], [0.2, 0.04, -0.13], [-0.02, 0.01, -0.08], [0.02, -0.08, 0.08], [0.03, -0.03, -0.01], [0.01, 0.02, -0.12], [0.06, -0.02, 0.03], [-0.02, 0.0, -0.06], [0.07, 0.09, -0.01]],
 "forces": [[4.17, 0.39, 1.01], [1.46, 0.09, -2.45], [5.05, -0.4, 2.37], [2.33, -4.09, 0.41], [-3.0, 0.46, -3.97], [-1.87, 1.62, -0.88], [1.4, 0.64, -0.97], [4.88, -2.83, 6.29], [-0.33, 0.3, 0.78], [-0.96, -2.29, -0.21], [-1.53, 1.69, -0.07], [-2.68, -0.81, -2.61], [-2.43, 1.72, 1.04], [-0.5, -0.76, -0.25], [-1.38, 0.27, 0.55], [-0.88, 1.69, 1.13], [-0.16, 0.76, -2.03], [1.62, 0.52, 0.83], [-1.22, -0.9, 3.71], [-0.24, -0.05, -0.55], [0.93, 0.68, 1.49], [-4.65, 1.29, -5.63]],
 "work": [[0.11], [0.05], [0.14], [0.26], [0.21], [0.08], [0.03], [0.39], [0.05], [0.16], [0.08], [0.15], [0.22], [0.0], [0.17], [0.03], [0.11], [-0.01], [0.24], [0.01], [0.05], [0.08]]}

Sum of the work: 2.61 eV. Energy above the relaxed shape: 2.64 eV

**C=CCc1cccnc1-c1ccccc1**

{"atoms": ["C", "C", "C", "C", "C", "C", "C", "N", "C", "C", "C", "C", "C", "C", "C", "H", "H", "H", "H", "H", "H", "H", "H", "H", "H", "H", "H", "H"],
 "positions": [[1.03, 1.58, -2.62], [-0.31, 1.52, -2.25], [-1.07, 1.33, -1.09], [-0.11, 1.37, 0.2], [0.14, 2.67, 0.7], [1.03, 2.77, 1.78], [1.15, 1.43, 2.49], [0.8, 0.27, 2.03], [0.2, 0.36, 0.91], [-0.03, -1.0, 0.54], [-0.03, -1.55, -0.79], [-0.19, -2.88, -0.99], [-0.64, -3.83, -0.11], [-0.85, -3.46, 1.26], [-0.56, -2.16, 1.47], [1.49, 1.91, -3.49], [1.7, 1.68, -1.55], [-0.99, 1.44, -3.22], [-1.72, 2.1, -1.01], [-1.51, 0.43, -1.03], [-0.16, 3.63, 0.08], [1.23, 3.66, 2.26], [1.89, 1.55, 3.44], [0.38, -0.87, -1.61], [-0.13, -3.28, -2.13], [-0.91, -4.81, -0.32], [-1.13, -4.06, 1.9], [-0.7, -1.51, 2.64]],
 "displacements": [[0.01, -0.07, -0.16], [-0.01, 0.03, 0.07], [-0.03, 0.02, -0.06], [0.07, -0.01, -0.01], [-0.06, 0.04, 0.01], [0.08, 0.03, -0.07], [-0.12, -0.13, -0.03], [-0.12, -0.08, -0.06], [-0.03, 0.11, -0.04], [0.08, 0.14, -0.02], [-0.07, 0.05, -0.04], [0.07, 0.04, 0.09], [0.07, -0.04, -0.01], [0.01, -0.11, 0.05], [-0.01, -0.13, -0.07], [0.03, 0.14, -0.06], [0.02, 0.0, 0.05], [-0.07, -0.03, -0.01], [0.07, 0.0, -0.05], [0.08, 0.06, 0.03], [-0.06, 0.12, -0.06], [-0.03, -0.03, 0.03], [0.05, -0.04, 0.0], [-0.04, 0.06, -0.09], [-0.01, -0.01, -0.04], [0.03, 0.01, 0.03], [0.07, -0.04, -0.08], [-0.06, 0.17, 0.08]],
 "forces": [[-1.51, 0.5, 7.71], [2.19, -0.35, -8.15], [4.98, 0.36, 4.48], [-4.06, 7.16, -4.76], [1.73, 1.65, -0.67], [-3.07, -4.58, -0.3], [4.2, 4.56, 2.33], [2.35, 2.28, 4.69], [-0.49, -7.49, -0.03], [-3.49, -7.39, -2.74], [2.17, 3.76, 1.55], [-0.93, -3.61, -4.57], [0.11, 1.85, 2.13], [3.42, 6.28, -8.3], [1.14, 7.65, 4.17], [0.3, 0.06, -1.7], [-1.22, -0.41, -3.29], [1.06, 0.49, 1.71], [-2.38, 2.29, 0.48], [-2.12, -3.32, -0.27], [0.42, -2.01, 1.25], [0.79, 1.34, 0.8], [-2.17, -0.86, -2.01], [-0.75, -1.06, 0.72], [0.07, 1.1, 2.71], [-0.08, -1.79, -1.18], [-2.95, -5.74, 6.51], [0.29, -2.73, -3.26]],
 "work": [[0.64], [0.3], [0.21], [0.15], [0.02], [0.18], [0.58], [0.37], [0.4], [0.63], [0.01], [0.31], [0.04], [0.54], [0.65], [-0.06], [0.09], [0.05], [0.1], [0.19], [0.17], [0.02], [0.04], [0.05], [0.06], [0.03], [0.25], [0.37]]}

Sum of the work: 6.40 eV. Energy above the relaxed shape: 6.82 eV

**C#Cc1cccc(CC)c1**

{"atoms": ["C", "C", "C", "C", "C", "C", "C", "C", "C", "C", "H", "H", "H", "H", "H", "H", "H", "H", "H", "H"],
 "positions": [[2.04, -1.0, 3.5], [1.61, -0.47, 2.58], [1.0, 0.14, 1.43], [0.99, 1.57, 1.34], [0.49, 2.19, 0.16], [-0.02, 1.4, -0.89], [-0.01, 0.0, -0.8], [-0.63, -0.85, -1.87], [-2.17, -1.09, -1.62], [0.51, -0.62, 0.33], [2.45, -1.52, 4.37], [1.39, 2.16, 2.09], [0.47, 3.24, 0.1], [-0.46, 1.89, -1.73], [-0.15, -1.78, -1.95], [-0.55, -0.32, -2.83], [-2.56, -1.71, -2.39], [-2.27, -1.65, -0.66], [-2.74, -0.16, -1.5], [0.51, -1.67, 0.47]],
 "displacements": [[-0.02, 0.0, -0.02], [0.03, -0.01, 0.04], [-0.03, -0.04, 0.04], [-0.02, 0.0, 0.04], [0.01, 0.01, -0.01], [0.03, -0.01, -0.03], [0.03, -0.02, -0.02], [0.03, -0.03, 0.0], [-0.03, 0.01, -0.01], [0.02, -0.03, -0.02], [-0.02, -0.04, 0.0], [-0.04, -0.01, -0.01], [0.0, -0.02, 0.01], [0.0, 0.0, 0.01], [-0.03, -0.02, 0.0], [0.0, -0.02, 0.0], [0.01, -0.01, 0.02], [-0.01, -0.02, 0.01], [-0.04, 0.01, 0.04], [0.0, 0.0, 0.04]],
 "forces": [[3.09, -3.73, 6.45], [-3.05, 2.96, -5.66], [0.18, 1.13, -0.98], [-1.12, -1.56, -2.7], [0.1, -2.15, 0.76], [0.56, -0.24, 1.51], [-0.03, -0.08, 0.22], [-2.16, 1.96, -0.61], [1.51, 0.15, 1.61], [0.33, 1.65, 1.36], [-0.4, 0.63, -0.95], [0.62, 0.84, 1.38], [0.01, 1.0, -0.1], [-0.19, 0.21, -0.68], [0.77, -1.42, -0.07], [0.14, -0.28, 0.28], [-0.5, -0.4, -0.74], [-0.08, 0.3, -0.55], [0.24, -0.17, -0.24], [-0.03, -0.79, -0.29]],
 "work": [[0.1], [0.17], [0.04], [0.04], [0.01], [0.01], [0.0], [0.06], [0.03], [0.04], [0.01], [0.02], [0.01], [0.0], [0.0], [0.0], [0.01], [0.01], [0.01], [0.01]]}

Sum of the work: 0.58 eV. Energy above the relaxed shape: 0.53 eV

**C[S@](=O)CSC(=O)CCN**

{"atoms": ["C", "S", "O", "C", "S", "C", "O", "C", "C", "N", "H", "H", "H", "H", "H", "H", "H", "H", "H", "H", "H"],
 "positions": [[-2.17, 0.49, 2.29], [-1.94, 1.41, 0.76], [-1.86, 0.39, -0.31], [-0.24, 1.97, 1.1], [0.93, 0.62, 1.13], [1.33, 0.61, -0.62], [1.03, 1.5, -1.37], [2.06, -0.64, -1.05], [1.11, -1.53, -1.86], [0.03, -2.04, -1.02], [-3.17, 0.05, 2.23], [-1.48, -0.22, 2.34], [-2.12, 1.17, 3.13], [0.02, 2.64, 0.28], [-0.24, 2.51, 2.05], [2.41, -1.19, -0.18], [2.9, -0.33, -1.66], [1.68, -2.37, -2.24], [0.76, -0.95, -2.72], [-0.5, -2.73, -1.52], [-0.62, -1.29, -0.78]],
 "displacements": [[0.0, 0.0, 0.0], [0.0, 0.0, 0.0], [0.0, 0.0, 0.0], [0.0, 0.0, 0.0], [0.0, 0.0, 0.0], [0.0, 0.0, 0.0], [0.0, 0.0, 0.0], [0.0, 0.0, 0.0], [0.0, 0.0, 0.0], [0.0, 0.0, 0.0], [0.0, 0.0, 0.0], [-0.07, 0.07, 0.0], [0.0, 0.0, 0.0], [0.0, 0.0, 0.0], [0.0, 0.0, 0.0], [0.0, 0.0, 0.0], [0.0, 0.0, 0.0], [0.0, 0.0, 0.0], [0.0, 0.0, 0.0], [0.0, 0.0, 0.0], [0.0, 0.0, 0.0]],
 "forces": [[-2.54, 2.53, -0.17], [-0.05, 0.08, -0.04], [0.01, -0.02, 0.0], [0.01, 0.01, 0.02], [0.0, -0.01, 0.0], [0.01, -0.05, 0.04], [-0.02, 0.04, -0.04], [0.01, 0.0, 0.02], [-0.02, 0.02, 0.0], [-0.02, 0.01, 0.01], [-0.01, 0.06, 0.0], [2.63, -2.68, 0.2], [-0.04, 0.03, 0.0], [0.0, 0.0, 0.0], [0.0, 0.0, -0.01], [0.0, 0.0, 0.0], [0.0, 0.0, -0.01], [0.02, -0.02, -0.01], [0.0, 0.01, -0.01], [0.0, 0.01, 0.0], [0.01, -0.01, -0.01]],
 "work": [[0.0], [0.0], [0.0], [0.0], [0.0], [0.0], [0.0], [0.0], [0.0], [0.0], [0.0], [0.19], [0.0], [0.0], [0.0], [0.0], [0.0], [0.0], [0.0], [0.0], [0.0]]}

Sum of the work: 0.19 eV. Energy above the relaxed shape: 0.15 eV

**Nc1ccc(C2C=COC=C2)cc1**

{"atoms": ["N", "C", "C", "C", "C", "C", "C", "C", "O", "C", "C", "C", "C", "H", "H", "H", "H", "H", "H", "H", "H", "H", "H", "H"],
 "positions": [[1.27, 1.01, 3.89], [0.83, 0.58, 2.59], [0.2, -0.6, 2.52], [-0.31, -1.16, 1.37], [-0.17, -0.43, 0.23], [-0.77, -0.94, -1.11], [-1.78, -0.01, -1.69], [-1.75, 0.58, -2.75], [-0.73, 0.48, -3.67], [0.27, -0.4, -3.34], [0.34, -1.05, -2.21], [0.56, 0.88, 0.33], [0.93, 1.28, 1.44], [2.07, 1.7, 3.68], [1.59, 0.36, 4.48], [0.14, -1.27, 3.5], [-0.81, -2.13, 1.44], [-1.18, -1.89, -0.98], [-2.69, 0.18, -1.12], [-2.49, 1.21, -3.25], [1.11, -0.44, -4.11], [1.17, -1.63, -1.92], [0.44, 1.4, -0.58], [1.42, 2.24, 1.47]],
 "displacements": [[-0.05, -0.05, 0.05], [-0.03, 0.03, -0.03], [-0.04, 0.1, -0.04], [-0.04, 0.0, 0.02], [0.01, -0.02, 0.04], [-0.03, -0.02, 0.02], [0.03, 0.01, -0.02], [-0.03, -0.02, 0.09], [-0.05, 0.0, 0.05], [-0.05, -0.03, -0.02], [0.0, -0.01, -0.03], [0.12, 0.05, 0.07], [-0.02, -0.03, -0.01], [0.01, -0.04, -0.07], [0.02, 0.01, -0.03], [-0.01, 0.03, 0.05], [-0.06, 0.01, 0.12], [-0.02, 0.02, -0.05], [0.0, 0.01, -0.06], [-0.01, -0.06, -0.02], [0.02, -0.01, -0.04], [-0.02, 0.05, 0.06], [-0.08, -0.04, 0.06], [-0.01, -0.05, -0.02]],
 "forces": [[0.87, 5.69, -4.54], [0.05, -1.46, 3.54], [-0.66, -3.73, 3.51], [-0.07, -0.09, -0.22], [0.39, 1.26, -1.21], [2.45, 1.97, -1.16], [-1.89, -3.95, 8.94], [0.44, 4.66, -9.46], [0.9, -0.52, -0.54], [1.43, 1.14, -2.29], [-1.53, -0.47, 2.75], [-5.76, -6.79, -8.0], [4.27, 6.05, 5.67], [-1.77, -1.42, 1.03], [1.19, -3.16, 2.17], [0.05, 1.59, -2.02], [0.05, 0.25, -0.33], [-0.63, -1.36, 0.49], [0.19, -0.22, 0.22], [0.07, -0.24, 0.95], [-1.54, 0.17, 1.07], [0.8, -0.55, -0.24], [0.74, 1.05, -0.67], [-0.04, 0.15, 0.31]],
 "work": [[0.28], [0.08], [0.24], [0.0], [0.03], [0.07], [0.14], [0.48], [0.04], [0.03], [0.04], [0.8], [0.16], [0.02], [0.04], [0.03], [0.02], [0.02], [0.01], [0.0], [0.04], [0.03], [0.07], [0.01]]}

Sum of the work: 2.65 eV. Energy above the relaxed shape: 2.64 eV